# Isomers, computed (gas phase, 298.15 K, from a machine-learned potential, ±0.2 kcal/mol)

## C13H14ClF

isomer: enthalpy above the lowest of these (kcal/mol)
C=C[C@H](F)C[C@H](C=C)c1ccc(Cl)cc1: 0.0
C=C[C@H](F)C[C@@H](C=C)c1ccc(Cl)cc1: 0.4

## C13H15N

C[C@@H]1C=C[C@H](c2ccc(N)cc2)C=C1: 0.0
C[C@@H]1C=C[C@@H](c2ccc(N)cc2)C=C1: 0.0

## C6H13ClN2

CN[C@H]1CCN[C@@H](Cl)C1: 0.0
CN[C@H]1CCN[C@H](Cl)C1: 0.8